Isomers (calculated, isolated molecules, 298.15 K, machine-learned potential, ±1.3 kJ/mol)

**C16H23N3O3**

isomer	enthalpy above the lowest of these (kJ/mol)
CN(C)[C@H]1C[C@](NC(=O)c2ccccc2)(C(N)=O)CC[C@@H]1O	0
CN(C)[C@H]1C[C@](NC(=O)c2ccccc2)(C(N)=O)CC[C@H]1O	2
CN(C)[C@H]1C[C@@](NC(=O)c2ccccc2)(C(N)=O)CC[C@@H]1O	8

**C15H20N4Si**

isomer	enthalpy above the lowest of these (kJ/mol)
CNC[Si](C)(C)c1ccccc1/N=C/c1ccnnc1	0
CNC[Si](C)(C)c1ccccc1/N=C\c1ccnnc1	16

**C12H14N6O2**

isomer	enthalpy above the lowest of these (kJ/mol)
O/N=C\[C@H]1CNC[C@@H]1COc1ccnc2nncnc12	0
O/N=C\[C@H]1CNC[C@H]1COc1ccnc2nncnc12	4
O/N=C/[C@H]1CNC[C@@H]1COc1ccnc2nncnc12	7
O/N=C/[C@H]1CNC[C@H]1COc1ccnc2nncnc12	8